# Reaction thermochemistry (computed, gas phase, 298.15 K, ±2 kJ/mol)

reaction: heat of reaction (kJ/mol), Gibbs energy of reaction (kJ/mol)
CN(C)C1COC(S)C1 + ClCl (chlorine) = CN(C)C1COC(S)C1Cl + Cl (hydrogen chloride): -115, -113
CN(C)C1COC(S)C1 + ClCl (chlorine) = CN(C)C1CC(S)OC1Cl + Cl (hydrogen chloride): -136, -134
N#CCCC(N)=S + C (methane) = CCCC#N + NC=S: 29, 19
N#CCCC(N)=S + C (methane) = C#N (hydrogen cyanide) + CCCC(N)=S: 41, 37
N#CCCC(N)=S + ClCl (chlorine) = N#CCC(Cl)C(N)=S + Cl (hydrogen chloride): -118, -115
N#CCCC(N)=S + ClCl (chlorine) = N#CC(Cl)CC(N)=S + Cl (hydrogen chloride): -98, -97
N#CCCC(N)=S + O (water) = NC(=O)CCC(N)=S: -88, -40
CS(=O)(=O)NCCl + ClCl (chlorine) = CS(=O)(=O)NC(Cl)Cl + Cl (hydrogen chloride): -102, -99
CS(=O)(=O)NCCl + ClCl (chlorine) = O=S(=O)(CCl)NCCl + Cl (hydrogen chloride): -97, -94
CS(=O)(=O)NCCl + O (water) = CS(=O)(=O)NCO + Cl (hydrogen chloride): 3, 7